Bonds broken and formed, computed (isolated molecules, 298.15 K, bond dissociation enthalpies in kJ/mol, ±3 kJ/mol)

CC(=O)COC(=O)Cc1ccc(C(F)(F)F)cc1 + hydrogen sulfide (S) -> FC(F)(F)c1ccc(S)cc1 + CC(=O)COC(C)=O
Broken: C-C in CC(=O)COC(=O)Cc1ccc(C(F)(F)F)cc1 414.2, S-H in hydrogen sulfide (S) 380.5
Formed: C-S in FC(F)(F)c1ccc(S)cc1 368.2, C-H in CC(=O)COC(C)=O 413.3
ΔH = 794.7 - 781.5 = 13.2 kJ/mol